Conformers (calculated, isolated molecules, atoms numbered as in the SMILES, hydrogens last, ±0.1 kcal/mol):

CNC(=S)NS(C)(=O)=O

conformer,shape,energy above the lowest (kcal/mol)
1,C1-N2-C3-S4 -1°; N2-C3-N5-S6 31°; C3-N5-S6-C7 64°; hydrogen bond N2-H···O9 1.98 Å,0.00
2,C1-N2-C3-S4 164°; N2-C3-N5-S6 -74°; C3-N5-S6-C7 -58°,6.20
3,C1-N2-C3-S4 -1°; N2-C3-N5-S6 -154°; C3-N5-S6-C7 -77°,6.34
4,C1-N2-C3-S4 -176°; N2-C3-N5-S6 -164°; C3-N5-S6-C7 -72°,7.05

Cc1cccc(/N=C(/NC(=O)c2ncn[nH]2)[C@H]2CCCCO2)c1

conformer,shape,energy above the lowest (kcal/mol)
1,C5-C6-N7-C8 82°; N7-C8-N9-C10 -6°; C8-N9-C10-O11 -2°; N9-C10-C12-N13 1°; N7-C8-C17-C18 84°; C8 on C17 equatorial,0.00
2,C5-C6-N7-C8 90°; N7-C8-N9-C10 -9°; C8-N9-C10-O11 -2°; N9-C10-C12-N13 1°; N7-C8-C17-C18 87°,5.36
3,C5-C6-N7-C8 -95°; N7-C8-N9-C10 -155°; C8-N9-C10-O11 3°; N9-C10-C12-N13 -1°; N7-C8-C17-C18 94°,5.88
4,C5-C6-N7-C8 71°; N7-C8-N9-C10 -9°; C8-N9-C10-O11 0°; N9-C10-C12-N13 1°; N7-C8-C17-C18 61°; hydrogen bond N9-H···O22 2.03 Å,6.01

Cc1cccc(/N=C(\NC(=O)c2ncn[nH]2)[C@H]2CCCCO2)c1

conformer,shape,energy above the lowest (kcal/mol)
1,C5-C6-N7-C8 -110°; N7-C8-N9-C10 166°; C8-N9-C10-O11 -5°; N9-C10-C12-N13 0°; N7-C8-C17-C18 -3°; C8 on C17 equatorial,0.00
2,C5-C6-N7-C8 77°; N7-C8-N9-C10 165°; C8-N9-C10-O11 -4°; N9-C10-C12-N13 0°; N7-C8-C17-C18 -2°; C8 on C17 equatorial,0.14
3,C5-C6-N7-C8 -56°; N7-C8-N9-C10 -46°; C8-N9-C10-O11 1°; N9-C10-C12-N13 3°; N7-C8-C17-C18 91°; C8 on C17 equatorial,1.46
4,C5-C6-N7-C8 -130°; N7-C8-N9-C10 45°; C8-N9-C10-O11 0°; N9-C10-C12-N13 -2°; N7-C8-C17-C18 19°; C8 on C17 equatorial,1.68
5,C5-C6-N7-C8 87°; N7-C8-N9-C10 164°; C8-N9-C10-O11 -4°; N9-C10-C12-N13 1°; N7-C8-C17-C18 1°,5.30

CO/C(C[S@](C)=O)=N/CCC(C)=O

conformer,shape,energy above the lowest (kcal/mol)
1,C1-O2-C3-C4 176°; O2-C3-C4-S5 -79°; C3-C4-S5-C6 82°; C3-N8-C9-C10 -93°; N8-C9-C10-C11 102°,0.00
2,C1-O2-C3-C4 178°; O2-C3-C4-S5 -98°; C3-C4-S5-C6 48°; C3-N8-C9-C10 -121°; N8-C9-C10-C11 179°,0.97
3,C1-O2-C3-C4 179°; O2-C3-C4-S5 -91°; C3-C4-S5-C6 60°; C3-N8-C9-C10 -170°; N8-C9-C10-C11 59°,1.53
4,C1-O2-C3-C4 178°; O2-C3-C4-S5 -106°; C3-C4-S5-C6 178°; C3-N8-C9-C10 119°; N8-C9-C10-C11 -73°,1.74
5,C1-O2-C3-C4 -178°; O2-C3-C4-S5 85°; C3-C4-S5-C6 179°; C3-N8-C9-C10 -170°; N8-C9-C10-C11 62°,2.63

CO/C(C[S@](C)=O)=N\CCC(C)=O

conformer,shape,energy above the lowest (kcal/mol)
1,C1-O2-C3-C4 17°; O2-C3-C4-S5 76°; C3-C4-S5-C6 44°; C3-N8-C9-C10 -94°; N8-C9-C10-C11 -53°,0.00
2,C1-O2-C3-C4 -5°; O2-C3-C4-S5 92°; C3-C4-S5-C6 70°; C3-N8-C9-C10 -80°; N8-C9-C10-C11 88°,0.90
3,C1-O2-C3-C4 -1°; O2-C3-C4-S5 89°; C3-C4-S5-C6 62°; C3-N8-C9-C10 -173°; N8-C9-C10-C11 -176°,1.39
4,C1-O2-C3-C4 -4°; O2-C3-C4-S5 174°; C3-C4-S5-C6 -71°; C3-N8-C9-C10 -173°; N8-C9-C10-C11 64°,1.46

C=C[C@H]1C[C@]2(F)SCNC[C@@H]12

conformer,shape,energy above the lowest (kcal/mol)
1,C1-C2-C3-C4 133°; C4 on C5 equatorial; F6 on C5 axial; C3 on C11 equatorial,0.00
2,C1-C2-C3-C4 134°,1.20